Calculated bond dissociation enthalpy by substituent (gas phase, 298.15 K, machine-learned potential, ±0.019 eV):

{"substituent": "2-thienyl", "molecule": "O=C=C(F)Cc1cccs1", "product": "O=C=C(F)[CH]c1cccs1 + [H]", "bond_dissociation_enthalpy_ev": 3.356}
{"substituent": "fluoromethyl", "molecule": "O=C=C(F)CCF", "product": "O=C=C(F)[CH]CF + [H]", "bond_dissociation_enthalpy_ev": 3.439}
{"substituent": "methoxycarbonyl", "molecule": "COC(=O)CC(F)=C=O", "product": "COC(=O)[CH]C(F)=C=O + [H]", "bond_dissociation_enthalpy_ev": 3.453}
{"substituent": "cyano", "molecule": "N#CCC(F)=C=O", "product": "N#C[CH]C(F)=C=O + [H]", "bond_dissociation_enthalpy_ev": 3.481}
{"substituent": "acetyl", "molecule": "CC(=O)CC(F)=C=O", "product": "CC(=O)[CH]C(F)=C=O + [H]", "bond_dissociation_enthalpy_ev": 3.543}

{"substituent": "silyl", "molecule": "CC(=O)NCN(C=O)C[SiH3]", "product": "[CH2]NC(C)=O + O=C[N]C[SiH3]", "bond_dissociation_enthalpy_ev": 3.690}
{"substituent": "tert-butyl", "molecule": "CC(=O)NCN(C=O)CC(C)(C)C", "product": "[CH2]NC(C)=O + CC(C)(C)C[N]C=O", "bond_dissociation_enthalpy_ev": 3.928}
{"substituent": "H", "molecule": "CC(=O)NCN(C)C=O", "product": "[CH2]NC(C)=O + C[N]C=O", "bond_dissociation_enthalpy_ev": 3.936}
{"substituent": "acetyl", "molecule": "CC(=O)CN(C=O)CNC(C)=O", "product": "CC(=O)C[N]C=O + [CH2]NC(C)=O", "bond_dissociation_enthalpy_ev": 4.068}
{"substituent": "cyanomethyl", "molecule": "CC(=O)NCN(C=O)CCC#N", "product": "[CH2]NC(C)=O + N#CCC[N]C=O", "bond_dissociation_enthalpy_ev": 4.071}

{"substituent": "formyl", "molecule": "O=CC1C=C(F)C1", "product": "O=CC1[CH]C(F)=C1 + [H]", "bond_dissociation_enthalpy_ev": 3.938}
{"substituent": "trimethylsilyl", "molecule": "C[Si](C)(C)C1C=C(F)C1", "product": "C[Si](C)(C)C1[CH]C(F)=C1 + [H]", "bond_dissociation_enthalpy_ev": 3.963}
{"substituent": "methylthio", "molecule": "CSC1C=C(F)C1", "product": "CSC1[CH]C(F)=C1 + [H]", "bond_dissociation_enthalpy_ev": 3.975}
{"substituent": "acetyl", "molecule": "CC(=O)C1C=C(F)C1", "product": "CC(=O)C1[CH]C(F)=C1 + [H]", "bond_dissociation_enthalpy_ev": 3.986}
{"substituent": "methoxy", "molecule": "COC1C=C(F)C1", "product": "COC1[CH]C(F)=C1 + [H]", "bond_dissociation_enthalpy_ev": 4.012}